Calculated effects of one substituent (gas phase, 298.15 K, ±0.5 kcal/mol)

Bond dissociation enthalpy

substituent: molecule; product; bond dissociation enthalpy (kcal/mol)
H: C=CCOC(=O)CCN; [CH]=CCOC(=O)CCN + [H]; 111.6
hydroxy: C=CC(O)OC(=O)CCN; [CH]=CC(O)OC(=O)CCN + [H]; 111.7
4-nitrophenyl: C=CC(OC(=O)CCN)c1ccc([N+](=O)[O-])cc1; [CH]=CC(OC(=O)CCN)c1ccc([N+](=O)[O-])cc1 + [H]; 111.9
4-methylphenyl: C=CC(OC(=O)CCN)c1ccc(C)cc1; [CH]=CC(OC(=O)CCN)c1ccc(C)cc1 + [H]; 111.9
fluoro: C=CC(F)OC(=O)CCN; [CH]=CC(F)OC(=O)CCN + [H]; 112.0
phenoxy: C=CC(OC(=O)CCN)Oc1ccccc1; [CH]=CC(OC(=O)CCN)Oc1ccccc1 + [H]; 112.0
propynyl: C=CC(C#CC)OC(=O)CCN; [CH]=CC(C#CC)OC(=O)CCN + [H]; 112.3

substituent: molecule; product; bond dissociation enthalpy (kcal/mol)
cyclopropyl: Nc1ccc(C2CC2)nc1; Nc1c[c]c(C2CC2)nc1 + [H]; 110.9
phenyl: Nc1ccc(-c2ccccc2)nc1; Nc1c[c]c(-c2ccccc2)nc1 + [H]; 111.3
tert-butyl: CC(C)(C)c1ccc(N)cn1; CC(C)(C)c1[c]cc(N)cn1 + [H]; 111.4
aminomethyl: NCc1ccc(N)cn1; NCc1[c]cc(N)cn1 + [H]; 112.2
vinyl: C=Cc1ccc(N)cn1; C=Cc1[c]cc(N)cn1 + [H]; 112.3
isopropyl: CC(C)c1ccc(N)cn1; CC(C)c1[c]cc(N)cn1 + [H]; 112.4
H: 3-aminopyridine (Nc1cccnc1); Nc1c[c]cnc1 + [H]; 112.7
mercapto: Nc1ccc(S)nc1; Nc1c[c]c(S)nc1 + [H]; 113.2
methylthio: CSc1ccc(N)cn1; CSc1[c]cc(N)cn1 + [H]; 113.2
ethynyl: C#Cc1ccc(N)cn1; C#Cc1[c]cc(N)cn1 + [H]; 113.5
bromo: Nc1ccc(Br)nc1; Nc1c[c]c(Br)nc1 + [H]; 113.9
acetamido: CC(=O)Nc1ccc(N)cn1; CC(=O)Nc1[c]cc(N)cn1 + [H]; 114.0
chloro: Nc1ccc(Cl)nc1; Nc1c[c]c(Cl)nc1 + [H]; 114.1
acetoxy: CC(=O)Oc1ccc(N)cn1; CC(=O)Oc1[c]cc(N)cn1 + [H]; 114.2
methoxycarbonyl: COC(=O)c1ccc(N)cn1; COC(=O)c1[c]cc(N)cn1 + [H]; 114.5
acetyl: CC(=O)c1ccc(N)cn1; CC(=O)c1[c]cc(N)cn1 + [H]; 114.6
formyl: Nc1ccc(C=O)nc1; Nc1c[c]c(C=O)nc1 + [H]; 114.7
carbamoyl: NC(=O)c1ccc(N)cn1; NC(=O)c1[c]cc(N)cn1 + [H]; 115.2
carboxy: Nc1ccc(C(=O)O)nc1; Nc1c[c]c(C(=O)O)nc1 + [H]; 115.4
methylsulfonyl: CS(=O)(=O)c1ccc(N)cn1; CS(=O)(=O)c1[c]cc(N)cn1 + [H]; 115.5

Hydrolysis of the C(=O)-O bond with O

substituent: molecule; product; reaction enthalpy (kcal/mol)
H: CCC(C)OC(C)=O; CC(=O)O + CCC(C)O; 4.5
cyclobutyl: CCC(C)OC(=O)CC1CCC1; CCC(C)O + O=C(O)CC1CCC1; 4.6
isopropyl: CCC(C)OC(=O)CC(C)C; CC(C)CC(=O)O + CCC(C)O; 4.7
allyl: C=CCCC(=O)OC(C)CC; C=CCCC(=O)O + CCC(C)O; 4.7
chloro: CCC(C)OC(=O)CCl; CCC(C)O + O=C(O)CCl; 5.2
acetamido: CCC(C)OC(=O)CNC(C)=O; CC(=O)NCC(=O)O + CCC(C)O; 5.3